**Geometry (computed, gas phase, Å, at the energy minimum)**

**CS(=O)(=O)c1cccc(C(=O)O)c1[N+](=O)[O-], C8H7NO6S**

23
CS(=O)(=O)c1cccc(C(=O)O)c1[N+](=O)[O-]
H 2.101 1.375 3.281
C -2.063 -0.201 -1.283
H -3.601 0.102 0.176
C -0.287 -0.521 -2.949
H -2.730 -0.233 -2.132
H -2.005 0.121 2.089
O -1.010 -0.985 -3.790
C -2.542 -0.014 0.003
O 1.929 -1.677 -1.059
H 2.070 1.563 1.499
O 1.782 -1.176 2.051
O 2.360 0.373 -0.474
N 1.612 -0.571 -0.673
O 0.939 -0.046 -3.197
C -0.292 -0.151 0.858
S 0.756 -0.214 2.304
H 1.126 -0.216 -4.129
O -0.124 -0.359 3.425
H 0.680 2.124 2.499
C 0.177 -0.338 -0.440
C 1.475 1.391 2.390
C -1.657 0.010 1.073
C -0.698 -0.357 -1.522

Rotational constants (GHz): 0.886, 0.397, 0.307

**CS(=O)(=O)c1cccc(CN)c1C#N, C9H10N2O2S**

24
CS(=O)(=O)c1cccc(CN)c1C#N
H 2.269 -2.607 3.011
H 0.740 2.913 -1.196
N 1.463 -2.501 2.411
H 1.392 -3.352 1.867
H -0.966 3.326 -0.782
C -0.874 -1.449 1.278
H -0.887 -2.150 2.099
O -2.191 1.615 -2.614
C -0.812 0.369 -0.817
O 0.157 0.997 -3.147
S -0.823 1.465 -2.217
C -2.028 -0.142 -0.390
C 1.650 0.518 -0.587
H 2.407 -1.503 0.761
H -0.312 3.703 -2.402
N 2.692 0.967 -0.819
H 1.995 -0.516 2.142
H -2.930 0.172 -0.892
C -0.279 3.011 -1.562
C -2.052 -1.054 0.660
H -2.997 -1.458 0.994
C 0.381 -0.028 -0.196
C 1.647 -1.353 1.534
C 0.357 -0.945 0.864

Rotational constants (GHz): 1.130, 0.459, 0.354